# Enthalpies of isomers of C6H11NO4, calculated (gas phase, 298.15 K, ±0.009 eV)

isomer,relative enthalpy (eV)
NC(=O)[C@H](O)[C@H](O)C[C@H]1CO1,0.000
NC(=O)[C@H](O)[C@H](O)C[C@@H]1CO1,0.054
NC(=O)[C@H](O)[C@@H](O)C[C@@H]1CO1,0.066
NC(=O)[C@H](O)[C@@H](O)C[C@H]1CO1,0.069